Calculated isomers (isolated molecules, 298.15 K)

C6H13NO3S (±0.009 eV):

| isomer | enthalpy above the lowest of these (eV) |
| --- | --- |
| CS(=O)(=O)[C@H]1CO[C@H](CN)C1 | 0.054 |
| CS(=O)(=O)[C@H]1CO[C@@H](CN)C1 | 0.000 |

C10H5ClF3N3OS (±0.013 eV):

| isomer | enthalpy above the lowest of these (eV) |
| --- | --- |
| FC(F)(F)O[C@]1(/C=N\c2cc(C#CCl)ncn2)CS1 | 0.154 |
| FC(F)(F)O[C@]1(/C=N/c2cc(C#CCl)ncn2)CS1 | 0.000 |

C10H13FN6O3 (±0.04 eV):

| isomer | enthalpy above the lowest of these (eV) |
| --- | --- |
| CN(CNc1nnc(NO)nc1F)c1cc(CO)co1 | 3.708 |
| NC(=O)[C@H](C(=O)c1nnn[nH]1)[C@@H]1CC[C@H](C(N)=O)[C@H]1F | 0.000 |